Vibrations (computed, gas phase, harmonic)

**CS[C@@H]1CCCC[C@@H]1NC(C)=O, C9H17NOS**

Harmonic vibrations (cm^-1): 41, 50, 61, 86, 95, 126, 160, 193, 223, 232, 275, 312, 367, 383, 459, 479, 493, 550, 563, 641, 666, 709, 746, 812, 851, 874, 916, 928, 969, 978, 989, 1004, 1022, 1051, 1060, 1085, 1104, 1108, 1157, 1172, 1226, 1246, 1264, 1287, 1302, 1326, 1352, 1356, 1359, 1372, 1389, 1392, 1403, 1413, 1476, 1481, 1486, 1491, 1492, 1494, 1495, 1507, 1545, 1737, 3017, 3021, 3028, 3040, 3042, 3045, 3056, 3056, 3076, 3083, 3090, 3098, 3130, 3142, 3145, 3146, 3616
Zero-point energy: 6.925 eV
Entropy at 298.15 K (vibrations below 60 cm^-1 counted as 60): 489.4 J/(mol K)
Rotational constants (GHz): 1.089, 0.576, 0.423

**CS[C@@H]1CCCC[C@H]1NC(C)=O, C9H17NOS**

Harmonic vibrations (cm^-1): 25, 47, 72, 75, 96, 124, 169, 185, 210, 242, 293, 328, 353, 405, 409, 441, 472, 488, 547, 632, 667, 739, 769, 820, 857, 880, 918, 948, 972, 978, 986, 1001, 1019, 1059, 1066, 1078, 1115, 1129, 1144, 1184, 1232, 1235, 1274, 1291, 1300, 1324, 1352, 1360, 1372, 1375, 1377, 1389, 1401, 1410, 1477, 1480, 1487, 1492, 1494, 1495, 1497, 1508, 1538, 1745, 3002, 3015, 3022, 3027, 3033, 3037, 3045, 3058, 3080, 3085, 3090, 3114, 3132, 3139, 3147, 3154, 3610
Zero-point energy: 6.920 eV
Entropy at 298.15 K (vibrations below 60 cm^-1 counted as 60): 490.6 J/(mol K)
Rotational constants (GHz): 0.953, 0.625, 0.404